Enthalpies of isomers (calculated, isolated molecules, 298.15 K, from a machine-learned potential, ±1 kJ/mol)

C10H8ClFO:

isomer: ΔH relative to the lowest isomer listed (kJ/mol)
O=C[C@H](/C=C\Cl)c1ccc(F)cc1: 0.0
O=C[C@H](/C=C/Cl)c1ccc(F)cc1: 4.5

C5H9BO3:

OB(O)C/C=C\[C@H]1CO1: 0.0
OB(O)C/C=C/[C@H]1CO1: 3.0

C12H13ClO2S2:

C=C[C@H](S/C=C/c1ccc(Cl)cc1)S(C)(=O)=O: 0.0
C=C[C@H](S/C=C\c1ccc(Cl)cc1)S(C)(=O)=O: 6.2